Tautomeric equilibria, computed (gas phase, 298.15 K, ±0.02 eV)

| tautomer A | tautomer B | ΔH (A to B) (eV) | ΔG (A to B) (eV) | B at equilibrium (%) |
| --- | --- | --- | --- | --- |
| COC1=C(O)CCC(C#N)C1 | COC1CC(C#N)CCC1=O | -0.273 | -0.275 | >99 |
| COC1CC(C#N)CC=C1O | COC1CC(C#N)CCC1=O | -0.360 | -0.366 | >99 |
| O=C(O)c1cc(O)nc(O)n1 | O=C(O)c1cc(=O)[nH]c(=O)[nH]1 | -0.468 | -0.492 | >99 |
| O=C(O)c1cc(O)nc(=O)[nH]1 | O=C(O)c1cc(=O)[nH]c(=O)[nH]1 | -0.499 | -0.503 | >99 |
| O=C(O)c1cc(=O)nc(O)[nH]1 | O=C(O)c1cc(=O)[nH]c(=O)[nH]1 | -0.704 | -0.703 | >99 |
| O=C1CC(C(=O)O)=NC(=O)N1 | O=C(O)c1cc(=O)[nH]c(=O)[nH]1 | -0.694 | -0.672 | >99 |
| C=CCC(O)=Nc1cccc(N=C(C)O)c1 | C=CCC(=O)Nc1cccc(NC(C)=O)c1 | -0.958 | -1.008 | >99 |
| C=CCC(O)=Nc1cccc(NC(=C)O)c1 | C=CCC(=O)Nc1cccc(NC(C)=O)c1 | -1.618 | -1.666 | >99 |
| C=CCC(O)=Nc1cccc(NC(C)=O)c1 | C=CCC(=O)Nc1cccc(NC(C)=O)c1 | -0.549 | -0.541 | >99 |
| C=CC=C(O)Nc1cccc(NC(=C)O)c1 | C=CCC(=O)Nc1cccc(NC(C)=O)c1 | -1.925 | -1.964 | >99 |
| CC(O)=NCC(C)ON=O | CC(=O)NCC(C)ON=O | -0.567 | -0.595 | >99 |
| C=C(O)NCC(C)ON=O | CC(=O)NCC(C)ON=O | -1.109 | -1.142 | >99 |
| NCC1=NOC(=S)C1 | NCc1cc(S)on1 | -0.244 | -0.287 | >99 |
| NCc1cc(=S)o[nH]1 | NCc1cc(S)on1 | -0.351 | -0.413 | >99 |
| C#CC(=N)C(O)NCC=C | C#CC(N)C(=O)NCC=C | -0.834 | -0.846 | >99 |
| C#CC(N)=C(O)NCC=C | C#CC(N)C(=O)NCC=C | -0.520 | -0.559 | >99 |
| C#CC(N)C(O)=NCC=C | C#CC(N)C(=O)NCC=C | -0.591 | -0.615 | >99 |
| COCC(O)=NCBr | COCC(=O)NCBr | -0.651 | -0.682 | >99 |
| COC=C(O)NCBr | COCC(=O)NCBr | -0.985 | -0.993 | >99 |
| COC(O)=NC(=O)O | COC(=O)NC(=O)O | -0.565 | -0.586 | >99 |
| COC(=O)N=C(O)O | COC(=O)NC(=O)O | -0.545 | -0.566 | >99 |